Computed proton affinities (gas phase, 298.15 K, machine-learned potential, ±0.4 kcal/mol):

C#Cc1nccc(N)n1

ion formed,atom,proton affinity (kcal/mol)
C#Cc1nc(N)cc[nH+]1,N,227.8
C#Cc1nccc(N)[nH+]1,N,219.0
C#Cc1nccc([NH3+])n1,N,197.2

Oc1nccs1

ion formed,atom,proton affinity (kcal/mol)
Oc1[nH+]ccs1,N,213.6
[OH2+]c1nccs1,O,164.1